# Isomers (calculated, isolated molecules, 298.15 K)

## C13H20N4O2S (±0.013 eV)

isomer: ΔH relative to the lowest isomer listed (eV)
CO[C@@H]1CN(/C=C/c2cnon2)[C@@H](NC2CCCC2)S1: 0.114
CO[C@@H]1CN(/C=C/c2cnon2)[C@H](NC2CCCC2)S1: 0.000
CO[C@@H]1CN(/C=C\c2cnon2)[C@H](NC2CCCC2)S1: 0.148
CO[C@@H]1CN(/C=C\c2cnon2)[C@@H](NC2CCCC2)S1: 0.260

## C11H18N4O6S2 (±0.014 eV)

COC(C)(C)[C@@H]1OCc2cnc(S(N)(=O)=O)nc2[C@H]1S(N)(=O)=O: 0.000
COC(C)(C)[C@@H]1OCc2cnc(S(N)(=O)=O)nc2[C@@H]1S(N)(=O)=O: 0.145

## C11H18FN3OS (±0.03 eV)

Cc1n[nH]c(OC[C@@H]2CCSCC[C@@H](F)C2)n1: 0.000
CN1NC[C@@]2(C(=O)NC3CCC3)SC[C@H](F)[C@@H]12: 0.937

## C7H7F3O (±0.009 eV)

C#CC/C=C(\C)OC(F)(F)F: 0.050
C#CC/C=C(/C)OC(F)(F)F: 0.000

## C11H14OS (±0.02 eV)

CC(C)CC(=O)/C=C/c1cccs1: 0.230
C/C(=C/[S@@](C)=O)Cc1ccccc1: 0.958
CSC/C(O)=C/c1ccc(C)cc1: 0.000
C/C(=C\Cc1ccccc1)[S@@](C)=O: 0.962
Cc1ccc(/C=C/C[S@@](C)=O)cc1: 0.804

## C4H9N3SSi (±0.018 eV)

C[Si](C)(C)c1nnsn1: 0.000
C[Si](C)(C)c1nnns1: 0.409